Vibrations (computed, isolated molecules, harmonic):

**O=CN1CCN(C(F)(F)F)CC1, C6H9F3N2O**

Frequencies (harmonic, cm-1): 32, 68, 109, 158, 244, 248, 288, 300, 347, 385, 432, 460, 486, 533, 601, 602, 665, 705, 792, 840, 869, 974, 986, 1023, 1033, 1070, 1088, 1130, 1154, 1185, 1227, 1241, 1254, 1282, 1305, 1324, 1374, 1393, 1399, 1410, 1428, 1432, 1482, 1490, 1498, 1501, 1515, 1752, 2982, 3000, 3006, 3036, 3044, 3109, 3133, 3137, 3141
Zero-point energy: 429 kJ/mol
Entropy at 298.15 K (vibrations below 60 cm^-1 counted as 60): 424.5 J/(mol K)
Rotational constants (GHz): 2.284, 0.502, 0.464

**O=CN1CCN(C=O)CC1, C6H10N2O2**

Frequencies (harmonic, cm-1): 30, 54, 146, 252, 289, 304, 310, 348, 385, 424, 488, 566, 658, 670, 827, 838, 862, 980, 1020, 1021, 1023, 1029, 1084, 1110, 1207, 1231, 1238, 1241, 1304, 1316, 1365, 1391, 1394, 1414, 1425, 1428, 1476, 1479, 1489, 1492, 1495, 1501, 1748, 1752, 2986, 2986, 3026, 3027, 3036, 3037, 3109, 3110, 3139, 3140
Zero-point energy: 441 kJ/mol
Entropy at 298.15 K (vibrations below 60 cm^-1 counted as 60): 394.7 J/(mol K)
Rotational constants (GHz): 3.725, 0.768, 0.678

**O=CN1CCN(Cl)CC1, C5H9ClN2O**

Frequencies (harmonic, cm-1): 36, 162, 189, 271, 303, 310, 338, 357, 438, 490, 545, 667, 722, 835, 858, 906, 970, 1023, 1033, 1050, 1088, 1134, 1163, 1223, 1228, 1273, 1305, 1317, 1359, 1386, 1394, 1410, 1426, 1480, 1488, 1496, 1497, 1512, 1752, 2981, 2992, 2999, 3038, 3046, 3108, 3115, 3119, 3139
Zero-point energy: 389 kJ/mol
Entropy at 298.15 K (vibrations below 60 cm^-1 counted as 60): 378.3 J/(mol K)
Rotational constants (GHz): 3.660, 0.741, 0.667

**O=[N+]([O-])N1CCN(Br)CC1, C4H8BrN3O2**

Frequencies (harmonic, cm-1): 63, 88, 174, 189, 228, 260, 301, 309, 424, 464, 487, 584, 669, 711, 795, 842, 865, 900, 980, 990, 1058, 1091, 1102, 1145, 1157, 1226, 1247, 1289, 1319, 1321, 1351, 1358, 1386, 1404, 1425, 1493, 1498, 1507, 1516, 1618, 3000, 3001, 3030, 3030, 3121, 3122, 3157, 3158
Zero-point energy: 368 kJ/mol
Entropy at 298.15 K (vibrations below 60 cm^-1 counted as 60): 404.8 J/(mol K)
Rotational constants (GHz): 3.507, 0.388, 0.355